Computed tautomers (gas phase, 298.15 K, machine-learned potential, ±3 kJ/mol):

| tautomer A | tautomer B | ΔH (A to B) (kJ/mol) | ΔG (A to B) (kJ/mol) |
| --- | --- | --- | --- |
| C=CCC(=O)Nc1cccc(OC(C)=O)c1 | C=CCC(=O)Nc1cccc(OC(=C)O)c1 | 108 | 109 |
| C=CCC(=O)Nc1cccc(OC(C)=O)c1 | C=CC=C(O)Nc1cccc(OC(=C)O)c1 | 184 | 187 |
| C=CCC(=O)Nc1cccc(OC(C)=O)c1 | C=CCC(O)=Nc1cccc(OC(=C)O)c1 | 154 | 157 |
| C=CCC(=O)Nc1cccc(OC(C)=O)c1 | C=CCC(O)=Nc1cccc(OC(C)=O)c1 | 46 | 46 |
| C=CCC(=O)Nc1cccc(OC)c1 | C=CCC(O)=Nc1cccc(OC)c1 | 49 | 51 |
| C=CCC(=O)Nc1cccc(OC)c1 | C=CC=C(O)Nc1cccc(OC)c1 | 83 | 82 |
| C=CCC(=O)Nc1cccc(S(C)(=O)=O)c1 | C=CCC(O)=Nc1cccc(S(C)(=O)=O)c1 | 51 | 51 |
| C=CCC(=O)Nc1cccc(S(C)(=O)=O)c1 | C=CC=C(O)Nc1cccc(S(C)(=O)=O)c1 | 82 | 82 |
| C=CCC(=O)Nc1cccc(S)c1 | C=CCC(=O)N=C1C=CCC(=S)C1 | 143 | 144 |
| C=CCC(=O)Nc1cccc(S)c1 | C=CC=C(O)NC1=CC=CC(=S)C1 | 172 | 172 |
| C=CCC(=O)Nc1cccc(S)c1 | C=CCC(=O)N=C1C=CCC(S)=C1 | 121 | 119 |
| C=CCC(=O)Nc1cccc(S)c1 | C=CCC(=O)NC1=CC(=S)CC=C1 | 96 | 95 |